**Calculated proton affinities (gas phase, 298.15 K, ±2 kJ/mol)**

**[N-]=[N+]=NC(=O)CC(=O)NCCN**

ion formed,atom,proton affinity (kJ/mol)
[N-]=[N+]=NC(=O)CC(=O)NCC[NH3+],N,977.7
[N-]=[N+]=NC(=O)CC(=[OH+])NCCN,O,939.2

**COC(=O)COCC1CC1**

ion formed,atom,proton affinity (kJ/mol)
COC(=[OH+])COCC1CC1,O,863.0
COC(=O)C[OH+]CC1CC1,O,857.2
C[OH+]C(=O)COCC1CC1,O,788.3

**C#Cc1c[nH]c(C(=O)O)n1**

ion formed,atom,proton affinity (kJ/mol)
C#Cc1c[nH]c(C(=O)O)[nH+]1,N,909.9
C#Cc1c[nH]c(C(O)=[OH+])n1,O,826.0
C#Cc1c[nH]c(C(=O)[OH2+])n1,O,743.2

**OB(O)C1CCCCC1**

ion formed,atom,proton affinity (kJ/mol)
OB([OH2+])C1CCCCC1,O,776.1

**CS(=O)CCCC#N**

ion formed,atom,proton affinity (kJ/mol)
CS(=[OH+])CCCC#N,O,901.0
CS(=O)CCCC#[NH+],N,820.6

**O=C1NC(S)C1C(F)(F)F**

ion formed,atom,proton affinity (kJ/mol)
[OH+]=C1NC(S)C1C(F)(F)F,O,817.4
O=C1NC([SH2+])C1C(F)(F)F,S,735.4

**CC(C)(C)C1CC(Cc2ccccc2)CCC1=O**

ion formed,atom,proton affinity (kJ/mol)
CC(C)(C)C1CC(Cc2ccccc2)CCC1=[OH+],O,866.3